**Calculated vibrations (isolated molecules, harmonic)**

**CC(C)C[P@@](C)[C@@H]1CCSC1, C9H19PS**

Frequencies (harmonic, cm-1): 37, 53, 61, 99, 134, 143, 154, 210, 228, 235, 238, 266, 312, 325, 359, 405, 429, 461, 496, 700, 708, 725, 735, 780, 812, 856, 865, 904, 905, 910, 930, 932, 975, 978, 993, 1034, 1069, 1075, 1108, 1136, 1156, 1202, 1217, 1233, 1246, 1256, 1271, 1304, 1322, 1329, 1357, 1363, 1374, 1404, 1420, 1454, 1473, 1476, 1485, 1494, 1495, 1499, 1505, 1509, 1517, 2999, 3005, 3022, 3023, 3023, 3028, 3042, 3048, 3053, 3064, 3096, 3097, 3101, 3107, 3111, 3116, 3118, 3125, 3128
Zero-point energy: 166.5 kcal/mol
Entropy at 298.15 K (vibrations below 60 cm^-1 counted as 60): 495.4 J/(mol K)
Rotational constants (GHz): 1.208, 0.470, 0.374

**CC(C)C[P@@](C)c1cnc2ncoc2c1N(C)C, C13H20N3OP**

Frequencies (harmonic, cm-1): 32, 44, 46, 65, 91, 113, 126, 156, 185, 197, 204, 223, 233, 237, 245, 257, 269, 301, 311, 325, 353, 364, 383, 406, 420, 440, 529, 568, 586, 621, 682, 704, 706, 719, 733, 810, 813, 860, 886, 890, 907, 913, 931, 933, 945, 949, 976, 978, 1064, 1069, 1078, 1106, 1124, 1138, 1178, 1186, 1198, 1202, 1240, 1247, 1256, 1276, 1310, 1321, 1345, 1356, 1367, 1377, 1399, 1405, 1421, 1447, 1462, 1468, 1472, 1480, 1489, 1494, 1496, 1500, 1503, 1508, 1510, 1516, 1529, 1568, 1615, 1636, 2981, 3005, 3008, 3019, 3024, 3028, 3030, 3057, 3087, 3090, 3096, 3102, 3108, 3117, 3117, 3130, 3138, 3147, 3201, 3274
Zero-point energy: 199.8 kcal/mol
Entropy at 298.15 K (vibrations below 60 cm^-1 counted as 60): 585.2 J/(mol K)
Rotational constants (GHz): 0.620, 0.257, 0.206

**CC(C)C[P@@](C)c1nncc(C(=O)N[C@]2(O)CCCO2)n1, C13H21N4O3P**

Frequencies (harmonic, cm-1): 16, 24, 38, 45, 46, 56, 72, 90, 96, 135, 156, 161, 177, 192, 215, 228, 241, 262, 277, 288, 319, 336, 346, 386, 390, 406, 416, 436, 484, 518, 542, 545, 593, 632, 662, 696, 701, 725, 752, 772, 775, 793, 823, 838, 843, 870, 901, 908, 918, 932, 938, 944, 952, 976, 981, 1002, 1016, 1048, 1064, 1072, 1082, 1111, 1129, 1135, 1148, 1188, 1198, 1202, 1244, 1253, 1258, 1259, 1276, 1293, 1317, 1330, 1334, 1339, 1361, 1377, 1388, 1392, 1406, 1421, 1455, 1466, 1466, 1470, 1490, 1494, 1500, 1510, 1511, 1518, 1535, 1560, 1566, 1596, 1741, 3011, 3022, 3025, 3029, 3045, 3066, 3071, 3082, 3090, 3096, 3102, 3108, 3111, 3118, 3136, 3140, 3149, 3153, 3227, 3594, 3658
Zero-point energy: 216.5 kcal/mol
Entropy at 298.15 K (vibrations below 60 cm^-1 counted as 60): 653.8 J/(mol K)
Rotational constants (GHz): 0.376, 0.159, 0.118

**CC(C)C[P@@](CF)[C@@H]1NCO[C@@H]1OC(F)(F)F, C9H16F4NO2P**

Frequencies (harmonic, cm-1): 17, 37, 46, 60, 80, 85, 95, 116, 136, 143, 177, 195, 212, 230, 241, 265, 298, 336, 371, 388, 400, 427, 439, 449, 524, 577, 636, 679, 700, 719, 735, 760, 808, 852, 860, 883, 894, 918, 930, 934, 975, 980, 983, 1016, 1023, 1054, 1075, 1092, 1137, 1142, 1166, 1202, 1207, 1217, 1248, 1253, 1262, 1271, 1285, 1293, 1334, 1339, 1345, 1363, 1378, 1406, 1407, 1409, 1424, 1457, 1470, 1486, 1493, 1499, 1510, 1515, 1540, 3009, 3026, 3028, 3052, 3053, 3057, 3073, 3074, 3099, 3105, 3112, 3122, 3122, 3136, 3143, 3490
Zero-point energy: 163.8 kcal/mol
Entropy at 298.15 K (vibrations below 60 cm^-1 counted as 60): 583.9 J/(mol K)
Rotational constants (GHz): 0.498, 0.353, 0.241